Enthalpies of isomers of C7H9F3S, calculated (gas phase, 298.15 K, from a machine-learned potential, ±0.009 eV)

isomer: relative enthalpy (eV)
C=C[C@H](S/C=C/C)C(F)(F)F: 0.007
C=C[C@H](S/C=C\C)C(F)(F)F: 0.000